Computed conformers of CN(C)[C@H]1CCC[C@@H]1C(=O)N=[N+]=[N-] (gas phase, atoms numbered as in the SMILES, hydrogens last, machine-learned potential, ±0.004 eV):

conformer: shape | ΔE (eV)
- 1: C1-N2-C4-C5 176°; C7-C8-C9-O10 -75°; C8-C9-N11-N12 -177° | 0.000
- 2: C1-N2-C4-C5 177°; C7-C8-C9-O10 126°; C8-C9-N11-N12 -179° | 0.012
- 3: C1-N2-C4-C5 173°; C7-C8-C9-O10 -67°; C8-C9-N11-N12 -179° | 0.039
- 4: C1-N2-C4-C5 -69°; C7-C8-C9-O10 -11°; C8-C9-N11-N12 178° | 0.045